Bond dissociation enthalpy by substituent (calculated, isolated molecules, 298.15 K, ±0.6 kcal/mol):

{"substituent": "hydroxymethyl", "molecule": "OCc1ccc2c(-c3ccccc3)c[nH]c2c1", "product": "OCc1[c]cc2c(-c3ccccc3)c[nH]c2c1 + [H]", "bond_dissociation_enthalpy_kcal_per_mol": 113.0}
{"substituent": "vinyl", "molecule": "C=Cc1ccc2c(-c3ccccc3)c[nH]c2c1", "product": "C=Cc1[c]cc2c(-c3ccccc3)c[nH]c2c1 + [H]", "bond_dissociation_enthalpy_kcal_per_mol": 112.4}
{"substituent": "nitro", "molecule": "O=[N+]([O-])c1ccc2c(-c3ccccc3)c[nH]c2c1", "product": "O=[N+]([O-])c1[c]cc2c(-c3ccccc3)c[nH]c2c1 + [H]", "bond_dissociation_enthalpy_kcal_per_mol": 115.6}
{"substituent": "dimethylamino", "molecule": "CN(C)c1ccc2c(-c3ccccc3)c[nH]c2c1", "product": "CN(C)c1[c]cc2c(-c3ccccc3)c[nH]c2c1 + [H]", "bond_dissociation_enthalpy_kcal_per_mol": 111.4}
{"substituent": "isopropyl", "molecule": "CC(C)c1ccc2c(-c3ccccc3)c[nH]c2c1", "product": "CC(C)c1[c]cc2c(-c3ccccc3)c[nH]c2c1 + [H]", "bond_dissociation_enthalpy_kcal_per_mol": 112.2}
{"substituent": "cyano", "molecule": "N#Cc1ccc2c(-c3ccccc3)c[nH]c2c1", "product": "N#Cc1[c]cc2c(-c3ccccc3)c[nH]c2c1 + [H]", "bond_dissociation_enthalpy_kcal_per_mol": 114.8}
{"substituent": "chloro", "molecule": "Clc1ccc2c(-c3ccccc3)c[nH]c2c1", "product": "Clc1[c]cc2c(-c3ccccc3)c[nH]c2c1 + [H]", "bond_dissociation_enthalpy_kcal_per_mol": 114.7}
{"substituent": "fluoro", "molecule": "Fc1ccc2c(-c3ccccc3)c[nH]c2c1", "product": "Fc1[c]cc2c(-c3ccccc3)c[nH]c2c1 + [H]", "bond_dissociation_enthalpy_kcal_per_mol": 115.4}
{"substituent": "formyl", "molecule": "O=Cc1ccc2c(-c3ccccc3)c[nH]c2c1", "product": "O=Cc1[c]cc2c(-c3ccccc3)c[nH]c2c1 + [H]", "bond_dissociation_enthalpy_kcal_per_mol": 113.7}
{"substituent": "hydroxy", "molecule": "Oc1ccc2c(-c3ccccc3)c[nH]c2c1", "product": "Oc1[c]cc2c(-c3ccccc3)c[nH]c2c1 + [H]", "bond_dissociation_enthalpy_kcal_per_mol": 113.5}
{"substituent": "carboxy", "molecule": "O=C(O)c1ccc2c(-c3ccccc3)c[nH]c2c1", "product": "O=C(O)c1[c]cc2c(-c3ccccc3)c[nH]c2c1 + [H]", "bond_dissociation_enthalpy_kcal_per_mol": 114.1}
{"substituent": "aminomethyl", "molecule": "NCc1ccc2c(-c3ccccc3)c[nH]c2c1", "product": "NCc1[c]cc2c(-c3ccccc3)c[nH]c2c1 + [H]", "bond_dissociation_enthalpy_kcal_per_mol": 112.8}
{"substituent": "methoxy", "molecule": "COc1ccc2c(-c3ccccc3)c[nH]c2c1", "product": "COc1[c]cc2c(-c3ccccc3)c[nH]c2c1 + [H]", "bond_dissociation_enthalpy_kcal_per_mol": 113.2}
{"substituent": "ethyl", "molecule": "CCc1ccc2c(-c3ccccc3)c[nH]c2c1", "product": "CCc1[c]cc2c(-c3ccccc3)c[nH]c2c1 + [H]", "bond_dissociation_enthalpy_kcal_per_mol": 112.8}
{"substituent": "ethynyl", "molecule": "C#Cc1ccc2c(-c3ccccc3)c[nH]c2c1", "product": "C#Cc1[c]cc2c(-c3ccccc3)c[nH]c2c1 + [H]", "bond_dissociation_enthalpy_kcal_per_mol": 114.2}
{"substituent": "methyl", "molecule": "Cc1ccc2c(-c3ccccc3)c[nH]c2c1", "product": "Cc1[c]cc2c(-c3ccccc3)c[nH]c2c1 + [H]", "bond_dissociation_enthalpy_kcal_per_mol": 112.8}
{"substituent": "cyclopropyl", "molecule": "c1ccc(-c2c[nH]c3cc(C4CC4)ccc23)cc1", "product": "[c]1cc2c(-c3ccccc3)c[nH]c2cc1C1CC1 + [H]", "bond_dissociation_enthalpy_kcal_per_mol": 112.3}
{"substituent": "methylthio", "molecule": "CSc1ccc2c(-c3ccccc3)c[nH]c2c1", "product": "CSc1[c]cc2c(-c3ccccc3)c[nH]c2c1 + [H]", "bond_dissociation_enthalpy_kcal_per_mol": 112.7}
{"substituent": "H", "molecule": "c1ccc(-c2c[nH]c3ccccc23)cc1", "product": "[c]1ccc2[nH]cc(-c3ccccc3)c2c1 + [H]", "bond_dissociation_enthalpy_kcal_per_mol": 113.0}
{"substituent": "bromo", "molecule": "Brc1ccc2c(-c3ccccc3)c[nH]c2c1", "product": "Brc1[c]cc2c(-c3ccccc3)c[nH]c2c1 + [H]", "bond_dissociation_enthalpy_kcal_per_mol": 114.3}

{"substituent": "cyanomethyl", "molecule": "N#CCCPc1ccc(C#N)cc1", "product": "N#CC[CH]Pc1ccc(C#N)cc1 + [H]", "bond_dissociation_enthalpy_kcal_per_mol": 97.7}
{"substituent": "propynyl", "molecule": "CC#CCPc1ccc(C#N)cc1", "product": "CC#C[CH]Pc1ccc(C#N)cc1 + [H]", "bond_dissociation_enthalpy_kcal_per_mol": 87.0}
{"substituent": "bromo", "molecule": "N#Cc1ccc(PCBr)cc1", "product": "N#Cc1ccc(P[CH]Br)cc1 + [H]", "bond_dissociation_enthalpy_kcal_per_mol": 95.7}
{"substituent": "hydroxymethyl", "molecule": "N#Cc1ccc(PCCO)cc1", "product": "N#Cc1ccc(P[CH]CO)cc1 + [H]", "bond_dissociation_enthalpy_kcal_per_mol": 96.6}
{"substituent": "H", "molecule": "CPc1ccc(C#N)cc1", "product": "[CH2]Pc1ccc(C#N)cc1 + [H]", "bond_dissociation_enthalpy_kcal_per_mol": 98.4}
{"substituent": "propargyl", "molecule": "C#CCCPc1ccc(C#N)cc1", "product": "C#CC[CH]Pc1ccc(C#N)cc1 + [H]", "bond_dissociation_enthalpy_kcal_per_mol": 97.6}